**Computed geometry (isolated molecules, Å, at the energy minimum)**

N#C[C@@H]1CC[C@@H](COc2ccnnn2)N1, C9H11N5O

Rotational constants (GHz): 1.802, 0.249, 0.229

26
C9H11N5O
C -0.715 0.821 -0.190
O 0.398 -1.256 -0.131
H 1.400 0.534 -0.432
C -0.778 2.259 -0.731
N -4.041 1.342 1.384
C -1.176 3.126 0.482
H 0.430 -0.033 -1.805
C -1.521 2.103 1.572
H -2.005 3.797 0.273
C 0.465 0.055 -0.720
H -1.340 2.481 2.576
C 1.335 -2.130 -0.497
H -1.498 2.335 -1.542
C -2.944 1.699 1.482
H 2.383 -5.262 -0.040
C 2.292 -4.243 -0.385
C 1.302 -3.409 0.058
N 2.259 -1.764 -1.372
H -0.332 3.717 0.827
H -0.827 0.163 1.767
H 0.193 2.567 -1.117
N 3.193 -2.639 -1.750
N -0.613 1.010 1.258
H -1.633 0.284 -0.460
N 3.225 -3.857 -1.280
H 0.549 -3.700 0.773

C=C[C@@H]1CCC(=O)[C@H](S)C1, C8H12OS

Rotational constants (GHz): 1.893, 0.726, 0.555

22
C8H12OS
C -0.035 0.911 -0.699
C -2.062 -0.445 -0.199
H 0.361 1.924 -0.759
C -1.279 -1.321 0.749
C 0.783 0.080 0.294
H 0.763 -1.920 1.112
H -1.710 -2.320 0.727
H 3.055 0.955 1.595
O -3.011 -0.852 -0.828
H 4.252 0.455 0.279
H 0.714 0.548 1.282
H 2.432 -0.398 -1.083
H -1.396 -0.916 1.758
H -3.330 1.039 -1.774
C 3.230 0.508 0.624
C 0.208 -1.334 0.380
C -1.519 0.973 -0.308
H -1.589 1.407 0.693
S -2.470 2.013 -1.443
C 2.223 0.045 -0.113
H 0.335 -1.827 -0.587
H 0.045 0.476 -1.699

CC(=O)C[C@@H]1C(=O)NC(=O)[C@@H]1OC(C)=O, C9H11NO5

Rotational constants (GHz): 0.779, 0.567, 0.440

26
C9H11NO5
O -1.898 1.664 -2.511
C 0.630 -0.693 -2.316
H -1.509 -0.465 2.571
H 1.267 -1.599 2.415
C 2.002 -0.206 0.982
H 1.992 0.630 -1.345
H -2.857 -1.320 1.783
H 0.375 2.210 -1.027
C 2.223 -1.228 2.052
H 2.762 -2.074 1.631
C -0.897 1.145 0.301
C 1.040 0.154 -1.114
H -0.831 -0.361 -3.780
C -1.646 -0.159 0.466
H 2.792 -0.787 2.863
H -0.278 1.335 1.178
O 2.441 0.915 0.965
C -0.062 1.214 -0.968
H -1.643 1.943 0.270
O 1.113 -1.734 -2.669
O -1.735 -0.950 -0.447
H -2.928 0.438 2.072
C -2.283 -0.400 1.806
O 1.220 -0.706 0.000
N -0.367 0.008 -2.966
C -0.923 1.026 -2.212

CC(=O)C[C@@H]1C(=O)NC(=O)[C@H]1OC(C)=O, C9H11NO5

Rotational constants (GHz): 0.772, 0.508, 0.378

26
C9H11NO5
C -2.440 1.599 -2.746
H -3.346 1.976 -2.275
H -1.209 -0.200 0.524
O -1.335 1.472 -0.681
O 2.673 0.969 1.592
H 1.007 -3.696 -0.143
H -1.834 2.457 -3.028
C -1.688 0.753 -1.767
H 1.053 -3.871 1.632
H 0.774 2.184 2.937
H 1.113 1.143 -0.756
O 0.395 -1.455 1.944
C 0.815 0.505 0.079
H 2.484 -3.320 0.731
H 0.770 -1.296 -1.103
H -2.687 1.008 -3.619
H 2.335 -0.941 -0.382
C -0.675 0.729 0.344
C 0.957 -1.855 0.945
N 0.556 1.735 2.062
C 1.505 1.064 1.315
O -1.416 -0.413 -1.899
C 1.258 -0.920 -0.204
C 1.395 -3.283 0.788
C -0.738 1.593 1.604
O -1.722 2.063 2.106

CSc1cccnc1-c1ccccc1, C12H11NS

Rotational constants (GHz): 1.003, 0.510, 0.382

25
C12H11NS
H 2.213 -1.383 1.356
C 1.482 -2.004 0.844
C -0.769 1.787 3.101
C 0.629 0.866 -1.635
C -0.262 0.210 -0.786
H 1.784 -3.046 0.912
C -0.409 0.693 0.610
H -1.468 -2.080 -2.977
C 0.787 0.447 -2.950
C -0.871 -1.262 -2.600
H 1.191 1.707 -1.254
H -0.545 -0.212 3.868
C -0.572 0.420 2.992
H 1.487 0.956 -3.596
C 0.038 -0.621 -3.435
N -0.546 2.022 0.729
H -0.840 3.621 1.977
H 0.156 -0.945 -4.459
C -0.725 2.546 1.941
C -1.019 -0.852 -1.280
C -0.379 -0.153 1.736
H -1.724 -1.355 -0.634
S -0.116 -1.904 1.680
H -0.924 2.257 4.062
H 1.403 -1.717 -0.201

CC[C@@](O)(c1onnc1/C(C)=N\O)[C@H](C)CC(=O)OC, C12H19N3O5

Rotational constants (GHz): 0.622, 0.211, 0.204

39
C12H19N3O5
C -3.404 -0.594 2.938
N -1.221 -0.154 3.732
C 0.227 -0.008 0.154
H -3.569 -1.319 2.141
C -2.056 0.033 2.781
H 2.692 2.398 0.769
H 0.554 -2.479 -2.232
C -1.393 -1.703 -0.816
H 1.237 1.484 -1.012
H 1.016 2.475 1.306
H -0.444 -0.098 -1.875
H 0.473 0.349 4.324
H 0.609 -0.475 2.007
H 2.975 -0.273 -4.781
H -1.696 -2.218 -1.727
H -1.155 -2.448 -0.058
C 2.386 0.459 -4.235
C 1.825 1.797 1.038
H -3.472 -1.092 3.901
H 2.282 0.228 -0.347
H -4.176 0.170 2.859
C -1.836 0.861 1.584
C 0.974 -1.690 -1.605
O -1.288 1.822 -0.297
O 0.494 -0.947 1.172
H 1.487 -2.172 -0.776
O 0.012 0.493 3.494
H 1.788 1.057 -4.913
N -2.745 1.867 1.305
H 3.056 1.090 -3.655
C 2.012 -1.006 -2.457
N -2.455 2.451 0.238
O 3.201 -1.180 -2.375
C -0.945 0.852 0.553
H -2.246 -1.121 -0.467
O 1.451 -0.195 -3.372
C 1.443 0.887 -0.122
H 2.089 1.221 1.924
C -0.182 -0.818 -1.100